Effects of one substituent (calculated, isolated molecules, 298.15 K, ±0.5 kcal/mol)

Addition of bromine to the C=C bond with BrBr:

substituent: molecule; product; reaction enthalpy (kcal/mol)
H: NCC1C=C1; NCC1C(Br)C1Br; -50.1
2-oxopropyl: CC(=O)CC1=CC1CN; CC(=O)CC1(Br)C(Br)C1CN; -49.4
propargyl: C#CCC1=CC1CN; C#CCC1(Br)C(Br)C1CN; -49.3
methyl: CC1=CC1CN; CC1(Br)C(Br)C1CN; -49.2
formyl: NCC1C=C1C=O; NCC1C(Br)C1(Br)C=O; -47.7
hydroxymethyl: NCC1C=C1CO; NCC1C(Br)C1(Br)CO; -47.2
4-pyridyl: NCC1C=C1c1ccncc1; NCC1C(Br)C1(Br)c1ccncc1; -44.9
carboxy: NCC1C=C1C(=O)O; NCC1C(Br)C1(Br)C(=O)O; -43.8
4-chlorophenyl: NCC1C=C1c1ccc(Cl)cc1; NCC1C(Br)C1(Br)c1ccc(Cl)cc1; -43.8
dihydroxyboryl: NCC1C=C1B(O)O; NCC1C(Br)C1(Br)B(O)O; -41.1

Deprotonation enthalpy:

substituent: molecule; product; deprotonation enthalpy (kcal/mol)
hydroxy: O=C(O)CC(=O)CF; O=C(O)[CH-]C(=O)CF; 325.3
hydroxymethyl: O=C(CO)CC(=O)CF; O=C([CH-]C(=O)CF)CO; 328.7
fluoromethyl: O=C(CF)CC(=O)CF; O=C([CH-]C(=O)CF)CF; 329.6
propargyl: C#CCC(=O)CC(=O)CF; C#CCC(=O)[CH-]C(=O)CF; 331.2
H: O=CCC(=O)CF; O=C[CH-]C(=O)CF; 332.2
amino: NC(=O)CC(=O)CF; NC(=O)[CH-]C(=O)CF; 333.8

Proton affinity:

substituent: molecule; product; proton affinity (kcal/mol)
cyano: N#CCNC(=O)C(N)O; N#CCNC(=O)C([NH3+])O; 206.9
nitro: NC(O)C(=O)NC[N+](=O)[O-]; [NH3+]C(O)C(=O)NC[N+](=O)[O-]; 207.6
fluoro: NC(O)C(=O)NCF; [NH3+]C(O)C(=O)NCF; 208.1
bromo: NC(O)C(=O)NCBr; [NH3+]C(O)C(=O)NCBr; 209.4
mercapto: NC(O)C(=O)NCS; [NH3+]C(O)C(=O)NCS; 210.1
methylthio: CSCNC(=O)C(N)O; CSCNC(=O)C([NH3+])O; 213.8
isopropyl: CC(C)CNC(=O)C(N)O; CC(C)CNC(=O)C([NH3+])O; 214.0
methyl: CCNC(=O)C(N)O; CCNC(=O)C([NH3+])O; 215.1
ethyl: CCCNC(=O)C(N)O; CCCNC(=O)C([NH3+])O; 215.6
methoxycarbonyl: COC(=O)CNC(=O)C(N)O; COC(=O)CNC(=O)C([NH3+])O; 217.7
carbamoyl: NC(=O)CNC(=O)C(N)O; NC(=O)CNC(=O)C([NH3+])O; 220.4
benzyl: NC(O)C(=O)NCCc1ccccc1; [NH3+]C(O)C(=O)NCCc1ccccc1; 221.4